**Tautomeric equilibria (computed, gas phase, 298.15 K, from a machine-learned potential, ±0.03 eV)**

tautomer A	tautomer B	ΔH (A to B) (eV)	ΔG (A to B) (eV)
NC(=O)C(O)CC(=O)COC(F)(F)F	NC(O)C(O)=CC(O)=COC(F)(F)F	1.305	1.299
NC(=O)C(O)CC(=O)COC(F)(F)F	NC(O)=C(O)C=C(O)COC(F)(F)F	1.217	1.223
NC(=O)C(O)CC(=O)COC(F)(F)F	NC(O)C(=O)CC(=O)COC(F)(F)F	0.759	0.732
NC(=O)C(O)CC(=O)COC(F)(F)F	N=C(O)C(O)CC(=O)COC(F)(F)F	0.562	0.580
NCC(O)CC(=O)Cc1ccc(Cl)cc1	NCC(O)CC(O)=Cc1ccc(Cl)cc1	0.233	0.289
NCC(O)CC(=O)Cc1ccc(Cl)cc1	NCC(O)C=C(O)Cc1ccc(Cl)cc1	0.296	0.319
NCCC(=O)CC(O)Cc1ccccc1	NCC=C(O)CC(O)Cc1ccccc1	0.331	0.327
NCCC(=O)CC(O)Cc1ccccc1	NCCC(O)=CC(O)Cc1ccccc1	0.419	0.389
Nc1ccc(C(O)CC(=O)Cc2ccco2)cc1	Nc1ccc(C(O)CC(O)=Cc2ccco2)cc1	0.204	0.216
Nc1ccc(C(O)CC(=O)Cc2ccco2)cc1	Nc1ccc(C(O)C=C(O)Cc2ccco2)cc1	0.424	0.421
Nc1ccc(CC(=O)CC(O)Br)cc1	Nc1ccc(C=C(O)CC(O)Br)cc1	0.359	0.369
Nc1ccc(CC(=O)CC(O)Br)cc1	Nc1ccc(CC(O)=CC(O)Br)cc1	0.502	0.494
Nc1ccc(CC(=O)CC(O)C=O)cc1	Nc1ccc(CC(=O)C=C(O)CO)cc1	-0.115	-0.099
Nc1ccc(CC(=O)CC(O)C=O)cc1	Nc1ccc(C=C(O)CC(=O)CO)cc1	0.179	0.188
Nc1ccc(CC(=O)CC(O)C=O)cc1	Nc1ccc(CC(O)=CC(=O)CO)cc1	-0.213	-0.193
Nc1ccc(CC(=O)CC(O)C=O)cc1	Nc1ccc(CC(O)=CC(O)=CO)cc1	0.465	0.479
Nc1ccc(CC(=O)CC(O)CC(=O)O)cc1	Nc1ccc(CC(O)=CC(O)C=C(O)O)cc1	1.456	1.419
Nc1ccc(CC(=O)CC(O)CC(=O)O)cc1	Nc1ccc(C=C(O)CC(O)C=C(O)O)cc1	1.437	1.398
Nc1ccc(CC(=O)CC(O)CC(=O)O)cc1	Nc1ccc(CC(O)=CC(O)CC(=O)O)cc1	0.517	0.459
Nc1ccc(CC(=O)CC(O)CC(=O)O)cc1	Nc1ccc(C=C(O)CC(O)CC(=O)O)cc1	0.299	0.270
O=C(CBr)CC(O)C(=O)O	O=C(O)C(O)CC(O)=CBr	0.403	0.390
O=C(CBr)CC(O)C(=O)O	O=C(C=C(O)CBr)C(O)O	0.589	0.587
O=C(CBr)CC(O)C(=O)O	O=C(CC(O)=CBr)C(O)O	1.016	0.983
O=C(CBr)CC(O)C(=O)O	O=C(CBr)CC(=O)C(O)O	0.719	0.682